Conformers (calculated, isolated molecules, atoms numbered as in the SMILES, hydrogens last, machine-learned potential, ±0.4 kJ/mol)

C=C[C@H](Br)O/C=C\N

| conformer | shape | relative energy (kJ/mol) |
| --- | --- | --- |
| 1 | C1-C2-C3-Br4 123°; C2-C3-O5-C6 -166°; C3-O5-C6-C7 -131°; C6-C7-N8-H15 20° | 0.00 |
| 2 | C1-C2-C3-Br4 -110°; C2-C3-O5-C6 -170°; C3-O5-C6-C7 151°; C6-C7-N8-H15 148° | 2.65 |
| 3 | C1-C2-C3-Br4 -110°; C2-C3-O5-C6 55°; C3-O5-C6-C7 -134°; C6-C7-N8-H15 -149° | 7.05 |
| 4 | C1-C2-C3-Br4 -9°; C2-C3-O5-C6 -164°; C3-O5-C6-C7 164°; C6-C7-N8-H15 -147° | 10.05 |
| 5 | C1-C2-C3-Br4 123°; C2-C3-O5-C6 -150°; C3-O5-C6-C7 -21°; C6-C7-N8-H15 -39° | 15.31 |

C=C[C@H](Br)O/C=C/[N+](=O)[O-]

| conformer | shape | relative energy (kJ/mol) |
| --- | --- | --- |
| 1 | C1-C2-C3-Br4 -111°; C2-C3-O5-C6 -165°; C3-O5-C6-C7 -4°; C6-C7-N8-O9 1° | 0.00 |
| 2 | C1-C2-C3-Br4 121°; C2-C3-O5-C6 -165°; C3-O5-C6-C7 -5°; C6-C7-N8-O9 -179° | 0.41 |
| 3 | C1-C2-C3-Br4 -112°; C2-C3-O5-C6 -169°; C3-O5-C6-C7 -175°; C6-C7-N8-O9 1° | 2.35 |
| 4 | C1-C2-C3-Br4 121°; C2-C3-O5-C6 -169°; C3-O5-C6-C7 -175°; C6-C7-N8-O9 1° | 2.56 |
| 5 | C1-C2-C3-Br4 -117°; C2-C3-O5-C6 59°; C3-O5-C6-C7 -169°; C6-C7-N8-O9 -1° | 6.51 |

C=C[C@H](Br)O/C=C\[N+](=O)[O-]

| conformer | shape | relative energy (kJ/mol) |
| --- | --- | --- |
| 1 | C1-C2-C3-Br4 120°; C2-C3-O5-C6 -171°; C3-O5-C6-C7 174°; C6-C7-N8-O9 179° | 0.00 |
| 2 | C1-C2-C3-Br4 -109°; C2-C3-O5-C6 -171°; C3-O5-C6-C7 177°; C6-C7-N8-O9 -179° | 3.49 |
| 3 | C1-C2-C3-Br4 -8°; C2-C3-O5-C6 60°; C3-O5-C6-C7 -175°; C6-C7-N8-O9 -175° | 6.97 |